Conformers (calculated, gas phase, atoms numbered as in the SMILES, hydrogens last, from a machine-learned potential, ±0.4 kJ/mol):

N#C[C@@H](CN)CS:

conformer  shape                                                                    energy above the lowest (kJ/mol)
1          C2-C3-C4-N5 -61°; C3-C4-N5-H11 72°; C2-C3-C6-S7 173°; C3-C6-S7-H15 -70°  0.00
2          C2-C3-C4-N5 61°; C3-C4-N5-H11 66°; C2-C3-C6-S7 178°; C3-C6-S7-H15 -66°   0.82
3          C2-C3-C4-N5 61°; C3-C4-N5-H11 -58°; C2-C3-C6-S7 174°; C3-C6-S7-H15 75°   0.98
4          C2-C3-C4-N5 62°; C3-C4-N5-H11 171°; C2-C3-C6-S7 61°; C3-C6-S7-H15 68°    1.68
5          C2-C3-C4-N5 -171°; C3-C4-N5-H11 80°; C2-C3-C6-S7 66°; C3-C6-S7-H15 73°   4.18

COc1c(O)nsc1/C=N/c1oc(CN)nc1NN:

conformer  shape                                                                                            energy above the lowest (kJ/mol)
1          C1-O2-C3-C4 -61°; C3-C4-O5-H23 -178°; S7-C8-C9-N10 0°; C9-N10-C11-O12 1°; O12-C13-C14-N15 -179°  0.00
2          C1-O2-C3-C4 -61°; C3-C4-O5-H23 -178°; S7-C8-C9-N10 0°; C9-N10-C11-O12 -2°; O12-C13-C14-N15 70°   1.25
3          C1-O2-C3-C4 -60°; C3-C4-O5-H23 -178°; S7-C8-C9-N10 -1°; C9-N10-C11-O12 0°; O12-C13-C14-N15 157°  2.19
4          C1-O2-C3-C4 61°; C3-C4-O5-H23 178°; S7-C8-C9-N10 1°; C9-N10-C11-O12 1°; O12-C13-C14-N15 -78°     3.72
5          C1-O2-C3-C4 -61°; C3-C4-O5-H23 -178°; S7-C8-C9-N10 -1°; C9-N10-C11-O12 0°; O12-C13-C14-N15 54°   6.54